**Geometry and vibrations, calculated (isolated molecules, Å, at the energy minimum)**

C[Si](C)(C)[C@@H](CO)[C@@H]1NCCCC[C@@H]2CCS[C@]21/C=C/C1CC1, C19H35NOSSi

58
C19H35NOSSi
C -1.395 -3.645 1.621
Si -0.229 -2.434 2.441
C -0.721 -2.198 4.227
C 1.504 -3.143 2.374
C -0.390 -0.774 1.530
C 0.005 0.410 2.418
O 1.334 0.333 2.937
C 0.254 -0.831 0.125
N 1.699 -0.609 0.251
C 2.523 -1.280 -0.763
C 3.281 -0.313 -1.677
C 2.533 0.975 -1.984
C 1.258 0.845 -2.810
C 0.123 -0.088 -2.365
C -1.050 0.101 -3.325
C -2.177 -0.781 -2.832
S -2.179 -0.553 -1.034
C -0.446 0.093 -0.922
C -0.415 1.544 -0.523
C -1.422 2.419 -0.544
C -1.282 3.835 -0.167
C -2.142 4.862 -0.863
C -2.418 4.508 0.565
H -1.155 -3.785 0.566
H -2.427 -3.293 1.676
H -1.345 -4.620 2.109
H -1.731 -1.793 4.315
H -0.700 -3.151 4.757
H -0.036 -1.516 4.733
H 2.224 -2.478 2.855
H 1.832 -3.334 1.351
H 1.527 -4.097 2.906
H -1.474 -0.681 1.388
H -0.648 0.415 3.290
H -0.137 1.360 1.906
H 1.915 0.647 2.241
H 0.078 -1.843 -0.276
H 1.963 -0.978 1.153
H 1.900 -1.953 -1.356
H 3.251 -1.916 -0.254
H 3.544 -0.834 -2.602
H 4.222 -0.042 -1.195
H 2.322 1.470 -1.038
H 3.205 1.637 -2.535
H 0.830 1.845 -2.925
H 1.535 0.519 -3.818
H 0.443 -1.130 -2.455
H -1.361 1.149 -3.301
H -0.760 -0.144 -4.348
H -3.150 -0.491 -3.223
H -1.997 -1.828 -3.073
H 0.563 1.898 -0.214
H -2.414 2.086 -0.834
H -0.283 4.151 0.103
H -2.827 4.497 -1.614
H -1.702 5.824 -1.075
H -2.166 5.228 1.328
H -3.288 3.903 0.776

Harmonic vibrations (cm^-1): 16, 28, 42, 51, 66, 74, 81, 88, 106, 119, 137, 140, 162, 164, 169, 183, 193, 201, 209, 213, 232, 237, 242, 247, 266, 276, 290, 306, 319, 335, 387, 392, 409, 430, 450, 459, 486, 499, 522, 559, 590, 636, 677, 680, 687, 701, 706, 719, 737, 770, 773, 781, 790, 809, 824, 839, 850, 857, 862, 864, 870, 877, 890, 904, 918, 929, 938, 966, 974, 979, 1003, 1006, 1015, 1031, 1040, 1051, 1052, 1073, 1076, 1092, 1115, 1118, 1132, 1141, 1146, 1171, 1175, 1188, 1197, 1204, 1212, 1218, 1229, 1235, 1267, 1277, 1280, 1286, 1294, 1294, 1298, 1309, 1319, 1324, 1336, 1353, 1361, 1370, 1386, 1391, 1398, 1402, 1405, 1410, 1418, 1424, 1458, 1458, 1463, 1472, 1473, 1473, 1477, 1482, 1486, 1488, 1497, 1501, 1501, 1512, 1518, 1524, 1711, 2922, 3004, 3009, 3015, 3019, 3023, 3024, 3024, 3032, 3036, 3043, 3054, 3056, 3057, 3063, 3076, 3087, 3098, 3104, 3106, 3107, 3109, 3110, 3110, 3115, 3118, 3143, 3145, 3147, 3149, 3164, 3230, 3244, 3560, 3819
Zero-point energy: 1348 kJ/mol
Entropy at 298.15 K (vibrations below 60 cm^-1 counted as 60): 731.4 J/(mol K)
Rotational constants (GHz): 0.265, 0.172, 0.152

C[Si](C)(C)[C@@H](CO)[C@@H]1NCCCC[C@H]2CCS[C@@]21/C=C/C1CC1, C19H35NOSSi

58
C19H35NOSSi
C 0.039 -3.454 1.535
Si -0.578 -1.798 2.149
C -0.686 -1.813 4.013
C -2.286 -1.519 1.423
C 0.511 -0.354 1.597
C 1.738 -0.206 2.497
O 2.466 -1.421 2.617
C 0.861 -0.420 0.081
N 2.213 -0.928 -0.150
C 2.370 -2.096 -1.021
C 1.447 -2.282 -2.230
C 1.480 -1.222 -3.330
C 0.617 0.023 -3.112
C 1.165 1.009 -2.076
C 0.998 2.473 -2.471
C 1.531 3.327 -1.315
S 1.490 2.288 0.189
C 0.587 0.928 -0.641
C -0.907 1.141 -0.648
C -1.597 2.100 -0.029
C -3.066 2.189 -0.033
C -3.716 3.549 0.044
C -3.759 2.639 1.232
H 1.025 -3.673 1.944
H -0.647 -4.244 1.846
H 0.100 -3.490 0.445
H -1.023 -0.849 4.400
H 0.290 -2.031 4.448
H -1.389 -2.573 4.357
H -2.686 -0.543 1.704
H -2.270 -1.563 0.332
H -2.982 -2.285 1.771
H -0.116 0.532 1.758
H 1.419 0.065 3.503
H 2.397 0.590 2.137
H 2.744 -1.592 1.706
H 0.170 -1.120 -0.399
H 2.825 -0.173 -0.423
H 3.404 -2.085 -1.372
H 2.264 -2.994 -0.406
H 1.749 -3.238 -2.666
H 0.414 -2.431 -1.903
H 1.141 -1.696 -4.253
H 2.515 -0.912 -3.511
H -0.403 -0.282 -2.869
H 0.548 0.547 -4.068
H 2.241 0.833 -1.995
H 1.532 2.691 -3.395
H -0.059 2.685 -2.636
H 2.565 3.624 -1.479
H 0.934 4.221 -1.157
H -1.467 0.384 -1.192
H -1.062 2.853 0.542
H -3.581 1.440 -0.619
H -4.626 3.700 -0.516
H -3.059 4.405 0.088
H -3.129 2.881 2.075
H -4.698 2.168 1.481

Harmonic vibrations (cm^-1): 22, 29, 48, 55, 56, 81, 83, 109, 118, 121, 132, 150, 156, 161, 165, 169, 184, 188, 194, 206, 210, 232, 233, 249, 273, 281, 290, 298, 325, 332, 361, 400, 433, 434, 459, 462, 523, 534, 567, 585, 623, 648, 656, 678, 686, 699, 705, 713, 723, 747, 770, 780, 782, 794, 808, 823, 833, 842, 856, 862, 872, 879, 882, 901, 917, 926, 942, 956, 975, 985, 995, 1008, 1017, 1022, 1050, 1055, 1057, 1070, 1076, 1087, 1111, 1116, 1130, 1141, 1163, 1175, 1186, 1193, 1204, 1204, 1208, 1219, 1230, 1241, 1268, 1276, 1278, 1283, 1286, 1289, 1292, 1299, 1311, 1323, 1334, 1347, 1359, 1370, 1381, 1391, 1396, 1397, 1406, 1407, 1423, 1449, 1457, 1458, 1462, 1469, 1472, 1473, 1479, 1484, 1488, 1489, 1493, 1498, 1504, 1505, 1512, 1517, 1714, 3009, 3011, 3014, 3017, 3020, 3022, 3022, 3023, 3024, 3030, 3032, 3051, 3057, 3064, 3070, 3071, 3074, 3086, 3094, 3096, 3098, 3102, 3104, 3117, 3119, 3123, 3124, 3133, 3143, 3148, 3167, 3230, 3244, 3555, 3687
Zero-point energy: 1347 kJ/mol
Entropy at 298.15 K (vibrations below 60 cm^-1 counted as 60): 730.4 J/(mol K)
Rotational constants (GHz): 0.239, 0.212, 0.153

N#CCN[C@@H](C(=O)O)C(F)(F)F, C5H5F3N2O2

17
C5H5F3N2O2
N 2.747 0.052 1.962
C 1.825 -0.611 1.746
C 0.616 -1.389 1.397
N 0.105 -1.094 0.074
C -0.178 0.295 -0.191
C 0.230 0.614 -1.623
O 0.819 -0.161 -2.327
O -0.110 1.851 -1.986
C -1.661 0.579 0.044
F -2.043 0.068 1.219
F -2.423 0.033 -0.902
F -1.916 1.885 0.079
H 0.853 -2.449 1.451
H -0.146 -1.186 2.147
H 0.716 -1.443 -0.653
H 0.376 0.986 0.458
H 0.190 1.971 -2.896

Harmonic vibrations (cm^-1): 37, 57, 62, 80, 163, 173, 206, 293, 314, 349, 365, 392, 482, 524, 550, 581, 609, 663, 668, 751, 777, 887, 908, 939, 999, 1119, 1174, 1191, 1202, 1222, 1280, 1307, 1339, 1374, 1391, 1426, 1486, 1530, 1824, 2284, 3004, 3089, 3138, 3538, 3766
Zero-point energy: 296 kJ/mol
Entropy at 298.15 K (vibrations below 60 cm^-1 counted as 60): 449.4 J/(mol K)
Rotational constants (GHz): 1.166, 0.764, 0.592

N[C@@H](CN1CCC(C(=O)O)CC1)Cn1ccnc1, C12H20N4O2

38
C12H20N4O2
N 0.200 0.365 -2.175
C 0.744 -0.560 -1.193
C -0.358 -0.912 -0.205
N -0.879 0.263 0.478
C 0.047 0.730 1.509
C -0.459 2.006 2.165
C -1.858 1.825 2.742
C -1.827 0.986 4.000
O -0.840 0.618 4.582
O -3.069 0.704 4.450
C -2.785 1.232 1.677
C -2.181 -0.023 1.071
C 1.220 -1.827 -1.890
N 2.295 -1.566 -2.826
C 2.169 -1.190 -4.143
C 3.445 -0.967 -4.586
N 4.353 -1.192 -3.578
C 3.625 -1.545 -2.544
H -0.289 1.102 -1.681
H 0.939 0.788 -2.722
H 1.604 -0.148 -0.649
H 0.009 -1.665 0.512
H -1.178 -1.359 -0.771
H 1.015 0.925 1.050
H 0.195 -0.047 2.275
H 0.236 2.310 2.946
H -0.498 2.796 1.414
H -2.260 2.792 3.056
H -2.951 0.202 5.266
H -3.764 1.012 2.098
H -2.913 1.972 0.886
H -2.835 -0.407 0.289
H -2.096 -0.808 1.844
H 1.582 -2.547 -1.155
H 0.391 -2.273 -2.438
H 1.208 -1.121 -4.617
H 3.760 -0.667 -5.569
H 4.001 -1.806 -1.569

Harmonic vibrations (cm^-1): 22, 36, 36, 45, 64, 74, 107, 129, 184, 200, 244, 278, 302, 335, 343, 349, 373, 410, 429, 463, 478, 522, 554, 574, 588, 642, 664, 674, 737, 742, 749, 811, 824, 829, 851, 866, 872, 912, 915, 917, 938, 942, 1008, 1026, 1036, 1051, 1072, 1081, 1095, 1116, 1126, 1138, 1149, 1170, 1172, 1182, 1204, 1225, 1244, 1261, 1266, 1274, 1311, 1317, 1323, 1331, 1336, 1346, 1371, 1385, 1390, 1395, 1398, 1405, 1413, 1434, 1437, 1449, 1475, 1480, 1488, 1492, 1503, 1517, 1538, 1544, 1641, 1808, 2908, 2936, 2956, 2978, 3042, 3055, 3056, 3061, 3064, 3084, 3094, 3114, 3115, 3119, 3246, 3258, 3283, 3493, 3583, 3771
Zero-point energy: 865 kJ/mol
Entropy at 298.15 K (vibrations below 60 cm^-1 counted as 60): 556.3 J/(mol K)
Rotational constants (GHz): 1.339, 0.145, 0.141

[SiH3]CC[C@@H](Br)c1cccs1, C7H11BrSSi

21
C7H11BrSSi
Si 2.396 2.023 1.222
C 0.883 1.340 0.357
C 1.241 0.368 -0.770
C -0.004 -0.148 -1.478
Br 0.561 -1.221 -3.037
C -0.923 -0.936 -0.621
C -2.271 -0.754 -0.478
C -2.858 -1.658 0.449
C -1.939 -2.510 0.989
S -0.365 -2.222 0.379
H 2.006 2.975 2.280
H 3.169 0.920 1.828
H 3.259 2.718 0.245
H 0.302 2.175 -0.043
H 0.247 0.843 1.094
H 1.878 0.858 -1.507
H 1.805 -0.482 -0.380
H -0.559 0.676 -1.920
H -2.818 0.003 -1.021
H -3.907 -1.674 0.701
H -2.101 -3.292 1.711

Harmonic vibrations (cm^-1): 33, 44, 75, 96, 102, 150, 196, 218, 260, 274, 430, 512, 522, 576, 589, 619, 653, 706, 714, 757, 771, 786, 848, 871, 917, 946, 948, 965, 968, 1034, 1050, 1062, 1101, 1143, 1168, 1214, 1234, 1263, 1306, 1351, 1363, 1407, 1458, 1478, 1496, 1576, 2245, 2248, 2254, 3025, 3042, 3072, 3092, 3110, 3209, 3227, 3256
Zero-point energy: 413 kJ/mol
Entropy at 298.15 K (vibrations below 60 cm^-1 counted as 60): 465.1 J/(mol K)
Rotational constants (GHz): 0.657, 0.525, 0.333